Dissociation curves, computed (isolated molecules, molecules kept rigid in the shapes that they have in contact, zero with the same shapes far apart, machine-learned potential, ±0.1 kcal/mol)

C[C@@H](Cl)C1CC1 and N#Cc1ccccc1, Cl···H

distance (Å): energy (kcal/mol)
- 2.36: -3.0
- 2.56: -4.9
- 2.76: -5.3
- 2.96: -5.1
- 3.16: -4.5
- 3.46: -3.6
- 3.76: -2.8
- 4.26: -1.9
- 4.76: -1.2
- 5.76: -0.6
- 6.76: -0.3
- 8.76: -0.1

F and ClCl, H···Cl

- 1.99: -0.1
- 2.19: -1.5
- 2.39: -1.9
- 2.59: -1.7
- 2.79: -1.4
- 3.09: -1.0
- 3.39: -0.7
- 3.89: -0.4
- 4.39: -0.2
- 5.39: -0.1
- 6.39: 0.0
- 8.39: 0.0